## Computed bond dissociation enthalpy by substituent (isolated molecules, 298.15 K, from a machine-learned potential, ±0.5 kcal/mol)

| substituent | molecule | product | bond dissociation enthalpy (kcal/mol) |
| --- | --- | --- | --- |
| trifluoromethoxy | N#CC(=O)COC(F)(F)F | N#C[C]=O + [CH2]OC(F)(F)F | 81.6 |
| 4-nitrophenyl | N#CC(=O)Cc1ccc([N+](=O)[O-])cc1 | N#C[C]=O + [CH2]c1ccc([N+](=O)[O-])cc1 | 72.9 |
| acetyl | CC(=O)CC(=O)C#N | [CH2]C(C)=O + N#C[C]=O | 79.1 |
| chloro | N#CC(=O)CCl | N#C[C]=O + [CH2]Cl | 80.6 |
| formyl | N#CC(=O)CC=O | N#C[C]=O + [CH2]C=O | 76.6 |
| carboxymethyl | N#CC(=O)CCC(=O)O | N#C[C]=O + [CH2]CC(=O)O | 88.3 |
| H | CC(=O)C#N | [CH3] + N#C[C]=O | 88.4 |